Conformers of CS(=O)(=O)[C@H]1C(=O)N[C@@H]1[SiH3] (computed, isolated molecules, atoms numbered as in the SMILES, hydrogens last, from a machine-learned potential, ±0.1 kcal/mol)

conformer	shape	ΔE (kcal/mol)
1	C1-S2-C5-C6 66°	0.00
2	C1-S2-C5-C6 -29°	2.72
3	C1-S2-C5-C6 -168°	4.40